**Computed bond dissociation enthalpies of C#CCOC(=O)CF (isolated molecules, 298.15 K, ±0.02 eV)**

| bond | radicals formed | bond dissociation enthalpy (eV) |
| --- | --- | --- |
| C-O | C#C[CH2] + [O]C(=O)CF | 3.305 |
| C-H | C#C[CH]OC(=O)CF + [H] | 3.809 |
| C-C | C#CCO[C]=O + [CH2]F | 3.950 |
| C-H | C#CCOC(=O)[CH]F + [H] | 4.058 |
| C-O | C#CC[O] + O=[C]CF | 4.303 |
| C-F | C#CCOC([CH2])=O + [F] | 4.510 |
| C-C | [C]#C + [CH2]OC(=O)CF | 5.256 |
| C-H | [C]#CCOC(=O)CF + [H] | 5.807 |